Computed enthalpies of isomers of C16H13ClO (isolated molecules, 298.15 K, ±0.3 kcal/mol)

isomer: enthalpy above the lowest of these (kcal/mol)
O=C[C@@H](/C=C/c1ccccc1)c1ccc(Cl)cc1: 0.0
O=C[C@@H](/C=C\c1ccccc1)c1ccc(Cl)cc1: 1.5